A distorted molecule, computed positions (Å), displacements from the relaxed shape (Å), forces (kJ/mol/Å, ±0.9) and work on the way back, half of force times distance (kJ/mol). Atoms in the order of the SMILES, hydrogens last

CC(=O)N/C=C/N(C)CO

Positions:
C1 2.666 3.161 -0.652
C2 1.566 2.399 0.050
O3 0.725 2.897 0.862
N4 1.250 1.039 -0.365
C5 0.046 0.343 0.324
C6 0.028 -0.900 0.056
N7 -0.905 -1.767 0.588
C8 -1.776 -1.185 1.492
C9 -1.554 -2.699 -0.445
O10 -2.608 -2.127 -1.161
H11 3.218 3.435 0.114
H12 3.134 2.315 -1.525
H13 2.249 3.901 -1.340
H14 1.885 0.752 -0.963
H15 -0.363 0.972 0.959
H16 0.740 -1.327 -0.796
H17 -2.457 -0.498 1.097
H18 -1.121 -0.755 2.273
H19 -2.314 -1.930 1.992
H20 -1.982 -3.467 0.250
H21 -0.917 -3.214 -0.929
H22 -2.118 -1.543 -1.650

Displacements:
C1 0.043 0.067 0.059
C2 0.087 -0.020 0.048
O3 -0.053 -0.106 0.055
N4 -0.032 -0.066 -0.045
C5 -0.207 -0.003 0.072
C6 -0.032 0.046 0.106
N7 -0.034 0.026 0.032
C8 -0.016 -0.009 -0.029
C9 -0.047 0.013 -0.101
O10 -0.114 0.006 0.023
H11 -0.102 -0.036 0.079
H12 -0.018 -0.119 -0.129
H13 0.017 -0.044 -0.078
H14 -0.010 0.076 0.026
H15 -0.029 0.076 -0.009
H16 0.055 0.109 -0.008
H17 -0.079 -0.109 0.021
H18 0.049 -0.010 -0.055
H19 0.099 0.011 0.059
H20 0.051 -0.001 0.017
H21 -0.190 -0.024 0.012
H22 -0.049 -0.082 0.073

Forces:
C1 -247.4 -482.8 -563.0
C2 -522.9 -181.3 74.5
O3 289.5 -28.7 -158.3
N4 -366.7 513.3 523.4
C5 635.3 239.7 -408.9
C6 10.7 -440.6 -275.6
N7 91.0 -258.9 -345.0
C8 98.6 16.9 220.0
C9 -474.2 220.0 757.6
O10 -49.8 -187.8 151.0
H11 342.9 178.9 268.6
H12 -55.4 241.9 281.4
H13 7.1 27.0 76.3
H14 298.0 -286.2 -333.6
H15 -212.1 242.2 270.1
H16 -153.5 71.5 204.8
H17 -92.4 140.1 -65.9
H18 -60.7 33.7 -25.0
H19 -97.4 -118.5 60.6
H20 -20.4 56.3 -68.7
H21 487.3 -264.4 -397.4
H22 92.5 267.1 -247.5

Work:
C1 38.1
C2 19.1
O3 10.5
N4 22.8
C5 80.8
C6 24.9
N7 10.4
C8 4.1
C9 25.7
O10 -4.0
H11 10.1
H12 32.0
H13 3.5
H14 16.7
H15 -11.1
H16 1.1
H17 4.7
H18 1.0
H19 3.7
H20 1.1
H21 45.5
H22 22.3

Sum of the work: 363.2 kJ/mol. Energy above the relaxed shape: 375.6 kJ/mol